## Isomers (computed, isolated molecules, 298.15 K)

### C9H9F (±1.9 kJ/mol)

isomer	relative enthalpy (kJ/mol)
C=Cc1cc(C)ccc1F	59
Fc1ccccc1C1CC1	100
Fc1ccc2c(c1)CCC2	0

### C11H21NO (±1 kJ/mol)

isomer	relative enthalpy (kJ/mol)
CCO[C@H]1CC[C@H]2CCC[C@H]2NC1	0
CCO[C@H]1CC[C@@H]2CCC[C@H]2NC1	9
CCO[C@H]1CC[C@@H]2CCC[C@@H]2NC1	1
CCO[C@H]1CC[C@H]2CCC[C@@H]2NC1	11

### C7H13ClNP (±1.9 kJ/mol)

isomer	relative enthalpy (kJ/mol)
C=C[C@H](Cl)N/C=C\P(C)C	97
CP(C)[C@H](Cl)CCCC#N	0

### C7H17N2OP (±0.9 kJ/mol)

isomer	relative enthalpy (kJ/mol)
CO/C(CP(C)C)=N\CCN	16
CO/C(CP(C)C)=N/CCN	0

### C17H16N2O (±4 kJ/mol)

isomer	relative enthalpy (kJ/mol)
c1ccc(Cc2ccc(CNc3cocn3)cc2)cc1	78
C#Cc1cccc(/C=N/c2cccc(CO)c2)c1CN	244
N#Cc1cc(/C=C/[C@H]2C[C@@H]3CCC[C@@H]32)cc2ncoc12	162
CC(C)c1ccc(Oc2ccccn2)c2cccnc12	21
O=C[C@H]1CCCc2cnc(/C=C/c3ccccc3)nc21	47
O=C(C/C=C/c1ccccc1)[C@H]1Cc2cncnc2C1	79
C=Cc1nc(N)ccc1/C=C/c1ccc(C(C)=O)cc1	67
OCCc1cc(Nc2ccccn2)cc2ccccc12	0

### C8H13N (±0.8 kJ/mol)

isomer	relative enthalpy (kJ/mol)
CC#CC/C(CC)=N/C	0
CC#CC/C(CC)=N\C	0

### C8H4F3N3OS (±1.1 kJ/mol)

isomer	relative enthalpy (kJ/mol)
O/N=C\c1cc2sncc2nc1C(F)(F)F	10
O/N=C/c1cc2sncc2nc1C(F)(F)F	0

### C12H20O2 (±3 kJ/mol)

isomer	relative enthalpy (kJ/mol)
C=C[C@H](OC(=O)CC1CCC1)C(C)C	129
COC(=O)[C@]12CCCCC[C@@]1(C)CC2	61
CC(=O)[C@H]1CCC(=O)[C@H](C(C)(C)C)C1	4
COC(=O)[C@H]1CCC[C@H]2CCC[C@H]2C1	0